Bonds broken and formed (calculated, isolated molecules, 298.15 K, bond dissociation enthalpies in kJ/mol, machine-learned potential, ±3 kJ/mol)

COC(=O)c1cccc(OC(C)=O)c1CN + ClCl (chlorine) -> COC(=O)c1cc(Cl)cc(OC(C)=O)c1CN + Cl (hydrogen chloride)
Broken: C-H in COC(=O)c1cccc(OC(C)=O)c1CN 470.8, Cl-Cl in ClCl (chlorine) 242.0
Formed: C-Cl in COC(=O)c1cc(Cl)cc(OC(C)=O)c1CN 404.7, H-Cl in Cl (hydrogen chloride) 431.1
ΔH = 712.8 - 835.8 = -123.0 kJ/mol